Conformers, calculated (isolated molecules, atoms numbered as in the SMILES, hydrogens last, machine-learned potential, ±0.4 kJ/mol)

NCCCCCCS:

conformer: shape | relative energy (kJ/mol)
1: H9-N1-C2-C3 58°; N1-C2-C3-C4 180°; C2-C3-C4-C5 -179°; C3-C4-C5-C6 180°; C4-C5-C6-C7 -179° | 0.00
2: H9-N1-C2-C3 67°; N1-C2-C3-C4 63°; C2-C3-C4-C5 179°; C3-C4-C5-C6 -178°; C4-C5-C6-C7 -63° | 1.21
3: H9-N1-C2-C3 170°; N1-C2-C3-C4 64°; C2-C3-C4-C5 176°; C3-C4-C5-C6 59°; C4-C5-C6-C7 54° | 1.21
4: H9-N1-C2-C3 -63°; N1-C2-C3-C4 -179°; C2-C3-C4-C5 177°; C3-C4-C5-C6 65°; C4-C5-C6-C7 176° | 1.52
5: H9-N1-C2-C3 66°; N1-C2-C3-C4 63°; C2-C3-C4-C5 175°; C3-C4-C5-C6 64°; C4-C5-C6-C7 176° | 1.97

C=C[C@H](C#N)C[C@@H](C=C)[Si](C)(C)C:

1: C1-C2-C3-C4 4°; C2-C3-C6-C7 -175°; C3-C6-C7-C8 61°; C6-C7-C8-C9 -127°; C6-C7-Si10-C11 54° | 0.00
2: C1-C2-C3-C4 4°; C2-C3-C6-C7 -175°; C3-C6-C7-C8 63°; C6-C7-C8-C9 -125°; C6-C7-Si10-C11 179° | 0.19
3: C1-C2-C3-C4 6°; C2-C3-C6-C7 53°; C3-C6-C7-C8 62°; C6-C7-C8-C9 -135°; C6-C7-Si10-C11 170° | 8.41
4: C1-C2-C3-C4 -128°; C2-C3-C6-C7 47°; C3-C6-C7-C8 56°; C6-C7-C8-C9 -134°; C6-C7-Si10-C11 49° | 11.20
5: C1-C2-C3-C4 -116°; C2-C3-C6-C7 -64°; C3-C6-C7-C8 162°; C6-C7-C8-C9 20°; C6-C7-Si10-C11 70° | 12.86